## Geometry and vibrations of FC(F)(F)O/C=C\C=C\C1CC1, C8H9F3O, computed (gas phase, Å, at the energy minimum)

21
C8H9F3O
C -2.1802 0.3395 -1.9266
C -2.5447 -0.3075 -0.6246
C 0.6494 -0.4125 1.5067
C -3.0878 1.0611 -0.9713
H 0.2084 -0.1314 -0.6008
H 0.2213 -0.5882 2.4840
H -2.6145 -0.0700 -2.8253
H -2.6712 1.8975 -0.4307
C 1.9766 -0.3027 1.4539
C -0.2411 -0.3115 0.3669
F 4.4646 0.8062 1.0925
F 4.3793 0.1589 -0.9607
H -4.1347 1.1430 -1.2192
F 4.4114 -1.2872 0.6364
H -1.9904 -0.6390 1.4604
C -1.5712 -0.4383 0.4786
H -1.1777 0.7213 -2.0426
H -3.2717 -1.1071 -0.6811
H 2.6279 -0.3779 2.3099
O 2.6012 -0.0579 0.2367
C 3.9450 -0.0962 0.2568

Frequencies (harmonic, cm-1): 11, 35, 60, 80, 140, 145, 177, 232, 319, 368, 435, 443, 518, 557, 572, 626, 642, 737, 742, 784, 828, 831, 866, 905, 923, 925, 997, 1023, 1050, 1068, 1084, 1116, 1135, 1174, 1204, 1208, 1228, 1246, 1278, 1312, 1322, 1336, 1412, 1443, 1472, 1515, 1676, 1724, 3132, 3147, 3154, 3159, 3184, 3193, 3236, 3236, 3249
Zero-point energy: 99.5 kcal/mol
Entropy at 298.15 K (vibrations below 60 cm^-1 counted as 60): 456.8 J/(mol K)
Rotational constants (GHz): 2.235, 0.324, 0.304